Conformers (computed, gas phase, atoms numbered as in the SMILES, hydrogens last, ±0.1 kcal/mol)

FC[C@@H]1O[C@H]1c1cccs1:

conformer,shape,relative energy (kcal/mol)
1,F1-C2-C3-O4 -85°; O4-C5-C6-C7 13°,0.00
2,F1-C2-C3-O4 165°; O4-C5-C6-C7 11°,0.15
3,F1-C2-C3-O4 166°; O4-C5-C6-C7 96°,0.95

FC[C@@H]1O[C@@H]1c1ccncc1:

conformer,shape,relative energy (kcal/mol)
1,F1-C2-C3-O4 170°; O4-C5-C6-C7 -177°,0.00
2,F1-C2-C3-O4 47°; O4-C5-C6-C7 -175°,2.57

Fc1ccc([C@@H]2O[C@H]2C2CC2)cc1:

conformer,shape,relative energy (kcal/mol)
1,C4-C5-C6-O7 -161°; O7-C8-C9-C10 -47°,0.00
2,C4-C5-C6-O7 19°; O7-C8-C9-C10 -169°,0.70
3,C4-C5-C6-O7 -160°; O7-C8-C9-C10 128°,1.48

Fc1ccc([C@@H]2O[C@@H]2CCl)cc1:

conformer,shape,relative energy (kcal/mol)
1,C4-C5-C6-O7 174°; O7-C8-C9-Cl10 -164°,0.00
2,C4-C5-C6-O7 179°; O7-C8-C9-Cl10 78°,0.80

Fc1ccc([C@@H]2O[C@@H]2Cc2ccccc2)cc1:

conformer,shape,relative energy (kcal/mol)
1,C4-C5-C6-O7 -180°; O7-C8-C9-C10 -164°; C8-C9-C10-C11 95°,0.00
2,C4-C5-C6-O7 179°; O7-C8-C9-C10 -160°; C8-C9-C10-C11 -78°,0.00
3,C4-C5-C6-O7 1°; O7-C8-C9-C10 -158°; C8-C9-C10-C11 100°,0.02

Fc1ccc([C@@H]2O[C@H]2OC(F)(F)F)cc1:

conformer,shape,relative energy (kcal/mol)
1,C4-C5-C6-O7 -161°; O7-C8-O9-C10 -95°; C8-O9-C10-F11 177°,0.00
2,C4-C5-C6-O7 -164°; O7-C8-O9-C10 159°; C8-O9-C10-F11 -63°,0.85